Computed electron affinities of radicals (isolated molecules, 298.15 K, ±2 kJ/mol):

radical: anion; electron affinity (kJ/mol)
- [CH2]C(=O)c1ccc(C(N)=O)nn1: [CH2-]C(=O)c1ccc(C(N)=O)nn1; 239
- CC(=O)c1ccc(C([NH])=O)nn1: CC(=O)c1ccc(C([NH-])=O)nn1; 328
- [C]#CCNC(C(=O)O)C(C)C: [C-]#CCNC(C(=O)O)C(C)C; 340
- C#CCN[C](C(=O)O)C(C)C: C#CCN[C-](C(=O)O)C(C)C; 142
- [CH2]S(=O)C(N)(O)Cc1ccc(F)cc1: [CH2-]S(=O)C(N)(O)Cc1ccc(F)cc1; 223